Computed reaction energies (gas phase, 298.15 K, from a machine-learned potential, ±4 kJ/mol):

reaction: heat of reaction (kJ/mol)
CCn1nc([Si](C)(C)C)nc1CCCO + methane, C = ethanol, CCO + CCc1nc([Si](C)(C)C)nn1CC: 27
CCn1nc([Si](C)(C)C)nc1CCCO + methane, C = ethane, CC + Cn1nc([Si](C)(C)C)nc1CCCO: 21
CCn1nc([Si](C)(C)C)nc1CCCO = CCn1nc([Si](C)(C)C)nc1CCC=O + hydrogen, [H][H]: 79
CCn1nc([Si](C)(C)C)nc1CCCO + chlorine, ClCl = CCn1nc([Si](C)(C)C)nc1C(Cl)CCO + hydrogen chloride, Cl: -115
CCn1nc([Si](C)(C)C)nc1CCCO + chlorine, ClCl = CCn1nc([Si](C)(C)CCl)nc1CCCO + hydrogen chloride, Cl: -103
CCn1nc([Si](C)(C)C)nc1CCCO = C=CCc1nc([Si](C)(C)C)nn1CC + water, O: 50